Calculated bond strengths of FC(F)C1CCCCS1 (gas phase, 298.15 K, from a machine-learned potential, ±2 kJ/mol):

{"bond": "C-F", "radicals_formed": "[F] + F[CH]C1CCCCS1", "bond_dissociation_enthalpy_kj_per_mol": 503}
{"bond": "C-C", "radicals_formed": "F[CH]F + [CH]1CCCCS1", "bond_dissociation_enthalpy_kj_per_mol": 365}
{"bond": "C-H", "radicals_formed": "F[C](F)C1CCCCS1 + [H]", "bond_dissociation_enthalpy_kj_per_mol": 425}
{"bond": "C-H", "radicals_formed": "FC(F)[C]1CCCCS1 + [H]", "bond_dissociation_enthalpy_kj_per_mol": 384}
{"bond": "C-H", "radicals_formed": "FC(F)C1[CH]CCCS1 + [H]", "bond_dissociation_enthalpy_kj_per_mol": 414}
{"bond": "C-H", "radicals_formed": "FC(F)C1C[CH]CCS1 + [H]", "bond_dissociation_enthalpy_kj_per_mol": 415}
{"bond": "C-H", "radicals_formed": "FC(F)C1CC[CH]CS1 + [H]", "bond_dissociation_enthalpy_kj_per_mol": 413}
{"bond": "C-H", "radicals_formed": "FC(F)C1CCC[CH]S1 + [H]", "bond_dissociation_enthalpy_kj_per_mol": 396}